# Computed geometry (gas phase, Å, at the energy minimum)

## N#Cc1ccnc2c1cc(SC/C=N/O)c1ccccc12, C16H11N3OS

Rotational constants (GHz): 0.379, 0.266, 0.160

32
C16H11N3OS
C 3.06 0.70 -1.90
N 1.65 -1.31 3.29
H 4.13 0.76 -2.00
C -1.90 1.23 -2.66
C -0.58 -1.98 2.90
H -4.98 0.85 -1.31
C 2.48 0.17 -0.77
H 0.13 -0.46 4.41
H -0.07 -2.67 2.22
C -0.94 -0.40 0.59
O 2.52 -0.50 4.00
C -3.15 0.25 -0.38
C 0.41 -0.45 0.47
C -1.75 0.18 -0.47
C -1.12 0.69 -1.63
C -3.27 1.29 -2.55
C 3.29 -0.25 0.34
C 1.07 0.11 -0.67
H 3.33 -0.58 3.49
H -3.86 1.72 -3.35
C 2.22 1.17 -2.92
N 0.90 1.16 -2.84
H 2.65 1.57 -3.82
H -3.66 -0.13 0.50
C 0.33 0.65 -1.74
H 1.03 -0.88 1.24
C -3.90 0.80 -1.40
H -1.19 -2.56 3.59
C 0.43 -1.16 3.64
S -1.82 -1.02 1.99
H -1.39 1.61 -3.54
N 3.92 -0.56 1.26

## N#Cc1ccnc2c1cc(SC/C=N\O)c1ccccc12, C16H11N3OS

Rotational constants (GHz): 0.368, 0.289, 0.198

32
C16H11N3OS
C 0.48 -1.50 -0.74
N -0.35 1.01 -4.80
C 1.28 -1.86 2.90
C 0.80 -1.17 0.64
H 0.27 1.69 -1.98
H 1.42 -2.65 3.63
S 0.81 2.94 0.47
O -2.30 0.87 1.10
C -1.91 2.89 0.27
H 0.87 -3.21 1.28
H 1.67 -0.27 4.30
C -0.19 0.19 -4.00
H -0.84 4.15 1.62
C 1.25 0.49 2.36
C 0.43 0.91 -1.26
N 0.36 -2.80 -1.07
H -0.02 -4.16 -2.55
N -2.62 1.84 0.14
C -0.12 -2.16 -3.33
C -0.82 3.12 1.26
C 0.98 -2.18 1.60
C 0.07 -3.11 -2.32
H -2.91 0.17 0.89
H -0.90 2.44 2.11
H 1.37 1.52 2.64
C 0.72 1.22 0.03
H -0.36 -2.46 -4.34
C 0.31 -0.46 -1.67
H -2.11 3.66 -0.47
C 0.93 0.19 1.02
C 1.42 -0.52 3.28
C -0.00 -0.82 -3.00

## C=C[C@@H](N)O/C=C/C(C)C, C8H15NO

Rotational constants (GHz): 3.306, 0.522, 0.498

25
C8H15NO
H 1.25 -3.32 1.50
H -1.97 -2.28 0.44
H 0.12 0.33 -0.92
H -1.01 -4.47 -0.23
H -1.09 2.52 -1.78
C -1.00 2.92 -0.77
H 2.40 2.45 -0.34
C 0.42 -3.32 0.81
O 0.16 -1.10 1.45
H 1.50 2.39 -1.85
H 0.29 2.77 0.93
N -1.30 -1.98 -0.26
H -1.90 2.65 -0.22
H -0.96 4.01 -0.85
C 0.17 0.87 0.02
C 0.20 0.24 1.19
H 1.55 3.89 -0.93
H -1.56 -1.05 -0.57
C -0.18 -4.46 0.46
C 1.50 2.80 -0.84
H 0.17 -5.41 0.86
H 0.72 -1.63 -0.45
C 0.01 -1.97 0.31
H 0.26 0.79 2.12
C 0.24 2.37 -0.09

## C=C[C@@H](N)O/C=C\C(C)C, C8H15NO

Rotational constants (GHz): 2.533, 0.578, 0.530

25
C8H15NO
H -4.01 -2.19 0.41
C 2.07 -0.81 -2.15
H -1.39 -0.92 2.89
H 2.90 -1.51 -2.01
H 1.57 -0.65 -0.07
H 3.39 1.47 -1.30
C 0.70 0.97 -1.10
H -1.27 0.66 3.29
H 3.94 0.08 -0.35
H -1.14 1.83 -0.49
H 2.33 -0.17 -2.99
N -1.81 -0.01 2.76
C -3.49 -1.51 1.06
H 2.95 1.35 0.41
C 3.11 0.77 -0.51
C -1.82 0.34 1.39
H 0.74 1.62 -1.97
O -0.47 0.41 0.87
H 1.18 -1.38 -2.42
H -2.25 1.34 1.29
H -2.40 -0.62 -0.50
C -2.60 -0.65 0.56
C 1.84 0.02 -0.89
C -0.35 1.11 -0.29
H -3.71 -1.54 2.11

## COC(=O)[C@@H]1N[C@H]1OC, C5H9NO3

Rotational constants (GHz): 5.076, 0.766, 0.725

18
C5H9NO3
C 1.36 -0.18 -0.05
H 3.34 -0.10 1.68
H -4.30 0.14 0.13
H -0.07 1.05 -1.64
O -2.32 -0.19 0.28
H 3.79 -1.79 1.29
H -0.83 1.26 0.50
C -0.02 -0.58 -0.43
H -3.34 1.62 0.33
N -0.69 0.27 -1.43
C -3.38 0.64 -0.15
C -1.10 0.36 -0.04
H -0.24 -1.63 -0.48
C 3.37 -0.86 0.91
O 2.04 -1.20 0.49
O 1.81 0.93 -0.21
H 3.94 -0.50 0.06
H -3.35 0.77 -1.24